## Reaction enthalpies from bond strengths (calculated, isolated molecules, 298.15 K, bond dissociation enthalpies in kJ/mol, ±1.9 kJ/mol)

COC(C)CC#N + C -> CCC(C)OC + C#N
Broken: C-C in COC(C)CC#N 512, C-H in C 438
Formed: C-C in CCC(C)OC 380, C-H in C#N 528
ΔH = 950 - 908 = 42 kJ/mol